Enthalpies of isomers (calculated, gas phase, 298.15 K)

C9H11NO4 (±3 kJ/mol)

{"isomer": "CC(=O)N[C@@H](O)c1cccc(O)c1O", "delta_h_relative_to_the_lowest_isomer_listed_kj_per_mol": 0}
{"isomer": "C=CC[C@@H]1C(=O)NC(=O)[C@H]1C(=O)OC", "delta_h_relative_to_the_lowest_isomer_listed_kj_per_mol": 26}
{"isomer": "Nc1ccc(COC(=O)OCO)cc1", "delta_h_relative_to_the_lowest_isomer_listed_kj_per_mol": 38}
{"isomer": "O=C(O)CCC(=O)NCc1ccco1", "delta_h_relative_to_the_lowest_isomer_listed_kj_per_mol": 39}
{"isomer": "CO[C@@H](O)c1cc(C)nc(C(=O)O)c1", "delta_h_relative_to_the_lowest_isomer_listed_kj_per_mol": 45}
{"isomer": "COc1ccc(N(CO)C(=O)O)cc1", "delta_h_relative_to_the_lowest_isomer_listed_kj_per_mol": 60}
{"isomer": "CC(=O)NCOC(=O)Cc1ccco1", "delta_h_relative_to_the_lowest_isomer_listed_kj_per_mol": 68}
{"isomer": "COC(=O)CNC(=O)Cc1ccco1", "delta_h_relative_to_the_lowest_isomer_listed_kj_per_mol": 87}

C15H19NS (±1.1 kJ/mol)

{"isomer": "C=C[C@@H](S/C=C/C1CCC1)c1ccc(N)cc1", "delta_h_relative_to_the_lowest_isomer_listed_kj_per_mol": 0}
{"isomer": "C=C[C@@H](S/C=C\\C1CCC1)c1ccc(N)cc1", "delta_h_relative_to_the_lowest_isomer_listed_kj_per_mol": 0}

C6H10O2S (±1.7 kJ/mol)

{"isomer": "CCCC(=S)CC(=O)O", "delta_h_relative_to_the_lowest_isomer_listed_kj_per_mol": 0}
{"isomer": "COC(=O)/C(C)=C/SC", "delta_h_relative_to_the_lowest_isomer_listed_kj_per_mol": 33}
{"isomer": "CSC/C=C\\OC(C)=O", "delta_h_relative_to_the_lowest_isomer_listed_kj_per_mol": 42}
{"isomer": "CC(=O)CC(=S)CCO", "delta_h_relative_to_the_lowest_isomer_listed_kj_per_mol": 70}
{"isomer": "CS[C@@H]1C[C@H]1OC(C)=O", "delta_h_relative_to_the_lowest_isomer_listed_kj_per_mol": 75}
{"isomer": "C=CCCC(=O)[S@@](C)=O", "delta_h_relative_to_the_lowest_isomer_listed_kj_per_mol": 159}

C11H14N4O (±1.1 kJ/mol)

{"isomer": "O=C(N[C@@H]1CC[C@@H]2N[C@@H]2C1)c1ccnnc1", "delta_h_relative_to_the_lowest_isomer_listed_kj_per_mol": 0}
{"isomer": "O=C(N[C@@H]1CC[C@H]2N[C@H]2C1)c1ccnnc1", "delta_h_relative_to_the_lowest_isomer_listed_kj_per_mol": 2}
{"isomer": "O=C(N[C@@H]1CC[C@@H]2N[C@H]2C1)c1ccnnc1", "delta_h_relative_to_the_lowest_isomer_listed_kj_per_mol": 160}

C14H23NO2 (±3 kJ/mol)

{"isomer": "O=C(O[C@@H]1CC[C@H]2C[C@H]2NC1)C1CCCCC1", "delta_h_relative_to_the_lowest_isomer_listed_kj_per_mol": 0}
{"isomer": "O=C(N[C@@]12CCCCO[C@H]1CC2)C1CCCC1", "delta_h_relative_to_the_lowest_isomer_listed_kj_per_mol": 3}
{"isomer": "O=C(NC1CCCC1)[C@@]12CCOCC[C@H]1CC2", "delta_h_relative_to_the_lowest_isomer_listed_kj_per_mol": 14}

C6H7NO4 (±0.9 kJ/mol)

{"isomer": "NC(=O)C(=O)/C=C\\[C@@H](O)C=O", "delta_h_relative_to_the_lowest_isomer_listed_kj_per_mol": 0}
{"isomer": "NC(=O)C(=O)/C=C/[C@@H](O)C=O", "delta_h_relative_to_the_lowest_isomer_listed_kj_per_mol": 1}